Distorted molecules, computed positions (Å) and forces (eV/Å, ±0.009). Atoms in the order of the SMILES, hydrogens last

**N#CCCC(=S)OC(F)(F)F**

Energy above the relaxed shape: 10.460 eV

Positions:
N1 -0.203 -2.018 3.567
C2 -0.038 -1.733 2.303
C3 0.057 -1.348 1.092
C4 0.805 -0.038 1.049
C5 0.852 0.414 -0.229
S6 1.839 0.719 -1.039
O7 -0.560 0.916 -0.777
C8 -0.803 1.232 -2.187
F9 -0.263 2.348 -2.478
F10 -2.170 1.269 -2.090
F11 -0.427 0.303 -2.874
H12 0.582 -1.772 0.631
H13 -0.819 -1.391 0.548
H14 1.594 0.107 1.450
H15 0.148 0.844 1.624

Forces:
N1 1.431 2.253 -10.213
C2 -2.647 -5.681 19.626
C3 -9.158 12.587 3.826
C4 -13.753 1.898 0.510
C5 -19.767 -1.759 8.630
S6 21.690 5.487 -16.413
O7 -0.018 -0.684 0.896
C8 -2.535 0.502 8.620
F9 0.049 1.734 -1.203
F10 1.017 0.788 -1.662
F11 1.392 -3.788 -4.298
H12 13.221 -12.101 -11.357
H13 -2.204 0.761 -0.889
H14 10.143 0.211 5.157
H15 1.141 -2.204 -1.226

Bond to hydrogen, length, relaxed length, force on H away from its neighbour:
C3–H12 0.817 1.090 21.177
C3–H13 1.032 1.089 2.308
C4–H14 0.897 1.085 11.263
C4–H15 1.241 1.090 -2.738

**CC(C)(C)/C(O)=C\C(=O)CS**

Energy above the relaxed shape: 8.538 eV

Positions:
C1 0.405 -2.043 -0.367
C2 -0.513 -1.007 -0.642
C3 -2.074 -1.791 -0.847
C4 -0.558 -0.055 -1.926
C5 -0.787 -0.078 0.497
O6 -2.043 -0.117 1.248
C7 0.059 0.557 1.040
C8 1.565 1.079 0.624
O9 2.167 0.688 -0.135
C10 2.171 1.924 1.639
S11 1.504 3.751 1.478
H12 0.607 -2.611 -1.168
H13 0.051 -2.621 0.414
H14 1.287 -1.771 -0.266
H15 -2.374 -2.429 -0.127
H16 -1.707 -2.325 -1.872
H17 -2.879 -0.954 -1.086
H18 -0.475 -0.732 -2.832
H19 -1.209 0.553 -2.042
H20 0.457 0.373 -1.810
H21 -2.087 0.388 1.976
H22 -0.451 1.191 2.103
H23 1.976 1.791 2.708
H24 3.145 2.008 1.355
H25 1.788 3.831 0.240

Forces:
C1 -4.393 -1.318 -0.298
C2 -9.227 2.576 -1.394
C3 3.032 3.644 -5.740
C4 11.524 -10.024 1.139
C5 -8.539 -6.275 -1.845
O6 0.181 -4.452 -6.559
C7 8.718 10.762 8.078
C8 -14.566 4.879 16.880
O9 12.023 -8.328 -17.339
C10 -2.459 3.902 1.938
S11 -0.087 -1.513 1.890
H12 -0.437 -2.696 -3.333
H13 -0.373 -1.167 1.540
H14 8.085 3.207 2.234
H15 -0.755 -2.030 2.402
H16 -1.709 0.750 2.326
H17 1.701 -1.939 0.507
H18 -0.220 0.797 0.853
H19 -8.332 7.351 -0.610
H20 -0.609 0.585 -0.767
H21 0.707 3.032 3.645
H22 2.317 -1.509 -3.020
H23 0.118 -0.629 -0.481
H24 2.863 0.155 -0.061
H25 0.438 0.239 -1.983

Bond to hydrogen, length, relaxed length, force on H away from its neighbour:
C1–H12 1.003 1.091 4.102
C1–H13 1.034 1.090 1.943
C1–H14 0.928 1.086 8.863
C3–H15 1.008 1.088 3.226
C3–H16 1.213 1.089 -2.814
C3–H17 1.186 1.089 -2.626
C4–H18 1.134 1.091 -1.173
C4–H19 0.898 1.090 11.093
C4–H20 1.108 1.086 -0.412
O6–H21 0.887 0.963 4.682
C7–H22 1.339 1.086 -3.995
C10–H23 1.095 1.090 -0.414
C10–H24 1.018 1.086 2.769
S11–H25 1.273 1.337 2.042